Tautomers (calculated, isolated molecules, 298.15 K, from a machine-learned potential, ±0.013 eV)

tautomer A   tautomer B   ΔH (A to B) (eV)  ΔG (A to B) (eV)
O=CC(O)=S    O=CC(=O)S    -0.118            -0.138
O=NCN1CCCC1  ON=CN1CCCC1  -0.943            -0.934